Calculated positions (Å), relaxed positions (Å), forces (kcal/mol/Å, ±0.2) and work on the way back, half of force times distance (kcal/mol), a distorted molecule. Atoms in the order of the SMILES, hydrogens last

**C=C(C)CC(=O)/N=C/C(F)(F)F**

C1: at (-1.201, -0.603, -1.351); relaxed (-1.351, -0.690, -1.402); force (-432.0, 94.7, -134.2); work (31.7)
C2: at (-0.164, -0.969, -1.042); relaxed (-0.212, -1.242, -0.979); force (214.0, -309.5, 179.2); work (42.8)
C3: at (-0.088, -2.602, -0.015); relaxed (-0.153, -2.567, -0.281); force (-288.7, -121.2, -760.2); work (108.4)
C4: at (1.064, -0.514, -1.199); relaxed (1.109, -0.529, -1.157); force (209.5, -17.0, 16.0); work (5.2)
C5: at (1.432, -0.025, 0.187); relaxed (1.531, 0.037, 0.180); force (123.4, -31.4, 89.0); work (4.8)
O6: at (2.077, -0.653, 1.163); relaxed (2.233, -0.532, 0.977); force (-79.7, 56.4, -120.5); work (8.4)
N7: at (1.102, 1.340, 0.393); relaxed (1.033, 1.339, 0.420); force (17.6, -38.3, -15.8); work (-0.8)
C8: at (0.190, 1.346, 1.229); relaxed (0.041, 1.475, 1.185); force (-100.0, 80.7, 31.0); work (12.0)
C9: at (-0.527, 2.780, 1.562); relaxed (-0.507, 2.852, 1.475); force (82.3, -18.2, -226.5); work (10.0)
F10: at (0.108, 3.807, 0.832); relaxed (0.173, 3.815, 0.882); force (34.4, -19.8, 15.1); work (1.4)
F11: at (-1.696, 3.002, 1.074); relaxed (-1.781, 2.923, 1.069); force (-82.8, -39.0, 0.0); work (5.1)
F12: at (-0.432, 3.033, 2.708); relaxed (-0.495, 3.072, 2.793); force (3.9, 40.0, 214.3); work (9.8)
H13: at (-1.425, 0.329, -1.824); relaxed (-1.360, 0.264, -1.909); force (8.8, 18.5, -12.8); work (0.2)
H14: at (-2.189, -1.244, -1.458); relaxed (-2.299, -1.192, -1.263); force (46.4, 26.4, 27.3); work (0.8)
H15: at (0.503, -3.380, -0.873); relaxed (0.430, -3.278, -0.868); force (-29.1, 55.0, 72.3); work (4.0)
H16: at (0.185, -2.487, 0.694); relaxed (0.343, -2.478, 0.686); force (258.3, 99.8, 627.6); work (18.3)
H17: at (-1.194, -3.025, -0.071); relaxed (-1.150, -2.976, -0.131); force (52.3, 25.7, 9.2); work (1.5)
H18: at (1.001, 0.159, -1.948); relaxed (1.014, 0.277, -1.880); force (10.5, 78.2, -42.6); work (3.2)
H19: at (2.009, -1.210, -1.642); relaxed (1.882, -1.226, -1.477); force (-65.9, 23.9, 35.7); work (6.9)
H20: at (-0.387, 0.538, 1.701); relaxed (-0.483, 0.659, 1.682); force (16.9, -4.8, -3.9); work (-1.1)

Sum of the work: 272.7 kcal/mol. Energy above the relaxed shape: 248.0 kcal/mol